Distorted molecules, calculated positions (bohr), relaxed positions (bohr), forces (hartree/bohr, ±0.00018) and work on the way back, half of force times distance (hartree). Atoms in the order of the SMILES, hydrogens last

C=C[C@H]1C(=O)NC(=O)[C@H]1C(=C)C:

atom	x (bohr)	y (bohr)	z (bohr)	x0 (bohr)	y0 (bohr)	z0 (bohr)	Fx (hartree/bohr)	Fy (hartree/bohr)	Fz (hartree/bohr)	work (hartree)
C1	4.724	-1.290	3.130	4.672	-1.338	3.132	0.0116	-0.0340	0.0256	0.0005
C2	2.903	-0.065	1.942	3.013	-0.065	1.737	0.2165	0.0682	-0.1092	0.0231
C3	0.500	-0.139	2.278	0.241	-0.064	2.262	-0.2045	0.0397	0.0057	0.0279
C4	-1.090	2.525	2.823	-0.867	2.555	2.723	0.1230	0.0006	0.0185	0.0128
O5	0.194	4.268	3.900	0.109	4.334	3.747	-0.0796	-0.0480	-0.0377	0.0047
N6	-3.397	2.216	1.784	-3.315	2.509	1.791	-0.0303	0.1799	0.0802	0.0254
C7	-4.045	0.356	0.241	-3.917	0.358	0.428	0.3877	0.0072	0.1563	0.0394
O8	-5.837	0.077	-0.548	-5.956	-0.093	-0.471	-0.3568	-0.0750	-0.1773	0.0208
C9	-1.101	-1.181	0.189	-1.512	-1.217	0.213	-0.1229	-0.0955	-0.0094	0.0269
C10	-0.751	-1.295	-2.539	-0.474	-1.036	-2.441	0.0831	0.1277	0.0177	0.0289
C11	0.485	-3.029	-3.715	0.279	-3.114	-3.649	-0.0267	-0.1020	0.0165	0.0076
C12	-0.129	1.372	-3.548	-0.338	1.540	-3.621	-0.1161	0.0270	-0.0542	0.0164
H13	4.053	-2.570	4.688	4.076	-2.440	4.749	0.0129	0.0128	-0.0121	0.0006
H14	6.782	-1.406	2.645	6.666	-1.305	2.700	-0.0273	0.0085	0.0033	0.0021
H15	3.664	1.250	0.030	3.666	1.030	0.136	-0.0220	-0.0375	0.0573	0.0071
H16	0.056	-1.160	3.894	-0.087	-1.092	4.024	-0.0119	-0.0244	0.0330	0.0022
H17	-4.574	4.103	2.076	-4.534	3.953	2.024	0.0330	-0.0754	-0.0145	0.0067
H18	-1.812	-3.331	0.546	-1.958	-3.180	0.625	0.0197	0.0441	0.0060	0.0021
H19	0.151	-4.875	-2.673	0.130	-4.960	-2.788	0.0197	0.0106	-0.0237	0.0007
H20	0.849	-2.979	-5.655	1.057	-3.011	-5.536	0.0142	0.0001	-0.0233	0.0001
H21	0.595	1.571	-5.499	0.631	1.458	-5.430	-0.0054	-0.0137	0.0079	0.0009
H22	-2.440	2.434	-3.731	-2.232	2.293	-3.935	0.0612	-0.0262	-0.0026	0.0085
H23	0.659	2.941	-2.628	0.656	2.890	-2.417	0.0208	0.0052	0.0360	0.0036

Sum of the work: 0.2691 hartree. Energy above the relaxed shape: 0.2763 hartree

C=CC/C=C/C(=C)CN:

atom	x (bohr)	y (bohr)	z (bohr)	x0 (bohr)	y0 (bohr)	z0 (bohr)	Fx (hartree/bohr)	Fy (hartree/bohr)	Fz (hartree/bohr)	work (hartree)
C1	3.902	3.400	-5.517	4.167	3.595	-5.615	0.0655	-0.0258	0.0003	0.0061
C2	3.139	3.600	-3.088	3.176	3.579	-3.302	0.0574	-0.1039	-0.0627	0.0089
C3	3.762	1.352	-1.350	3.770	1.637	-1.320	0.0649	0.1273	0.0258	0.0188
C4	1.664	0.113	-0.513	1.463	0.173	-0.563	-0.1212	-0.0450	0.0520	0.0095
C5	0.433	0.469	1.812	0.475	0.205	1.766	0.0126	-0.0492	-0.0457	0.0078
C6	-1.839	-1.210	2.560	-1.783	-1.166	2.582	0.0452	0.0361	-0.0333	0.0017
C7	-2.597	-1.008	4.900	-2.569	-0.972	4.981	-0.0496	-0.0295	0.0294	0.0000
C8	-3.027	-2.827	0.604	-3.141	-2.764	0.639	-0.1931	0.2080	0.0375	0.0182
N9	-5.434	-4.145	1.338	-5.382	-4.129	1.442	0.0119	0.0201	0.0390	0.0025
H10	3.694	4.961	-6.717	3.666	5.027	-6.980	-0.0110	0.0179	-0.0208	0.0035
H11	5.631	1.992	-6.328	5.516	2.171	-6.195	-0.0571	0.0330	0.0306	0.0083
H12	1.855	4.909	-2.675	1.822	5.022	-2.772	-0.0490	0.0521	0.0280	0.0024
H13	5.338	0.311	-2.019	5.210	0.353	-2.057	0.0097	-0.0117	-0.0110	-0.0007
H14	4.442	2.610	0.303	4.555	2.559	0.352	0.0035	-0.0284	-0.0114	0.0006
H15	0.587	-0.922	-1.994	0.568	-0.918	-2.049	0.0086	-0.0008	0.0139	-0.0005
H16	1.414	1.608	3.219	1.405	1.332	3.209	-0.0071	-0.0023	0.0018	0.0003
H17	-1.480	-0.046	6.204	-1.549	0.188	6.318	0.0113	0.0206	0.0202	0.0032
H18	-4.347	-1.967	5.652	-4.227	-1.949	5.659	0.0249	0.0094	-0.0098	0.0015
H19	-2.098	-4.069	0.010	-1.804	-4.137	-0.124	0.1569	-0.1821	-0.0926	0.0355
H20	-3.659	-1.481	-1.162	-3.668	-1.555	-0.948	0.0200	-0.0321	0.0399	0.0054
H21	-6.653	-2.676	1.984	-6.704	-2.920	2.109	0.0191	-0.0326	-0.0053	0.0032
H22	-4.828	-5.200	2.955	-4.962	-5.331	2.867	-0.0235	0.0186	-0.0256	0.0015

Sum of the work: 0.1377 hartree. Energy above the relaxed shape: 0.1301 hartree

COC[C@H]1C=CCOO1:

atom	x (bohr)	y (bohr)	z (bohr)	x0 (bohr)	y0 (bohr)	z0 (bohr)	Fx (hartree/bohr)	Fy (hartree/bohr)	Fz (hartree/bohr)	work (hartree)
C1	-0.640	-4.495	-3.501	-0.815	-4.630	-3.641	-0.1008	-0.0764	-0.0983	0.0209
O2	0.726	-3.014	-2.163	0.714	-2.981	-2.215	0.0614	0.0523	0.0523	-0.0009
C3	-0.388	-2.248	0.152	-0.537	-2.150	-0.014	-0.0638	0.0708	-0.0943	0.0160
C4	1.277	-0.330	1.261	1.233	-0.339	1.340	0.0024	-0.0364	0.0429	0.0018
C5	1.895	1.817	-0.268	1.917	1.937	-0.198	-0.0497	0.0871	0.0558	0.0066
C6	1.092	4.203	0.419	1.084	4.213	0.478	-0.0029	-0.0402	0.0084	0.0001
C7	-0.708	4.462	2.621	-0.705	4.467	2.654	0.0089	0.0185	-0.0186	-0.0002
O8	-1.775	2.199	3.226	-1.849	2.115	3.219	-0.0355	-0.0391	-0.0037	0.0030
O9	0.190	0.346	3.632	0.228	0.380	3.725	0.0117	0.0086	0.0110	0.0009
H10	-1.298	-6.248	-2.521	-1.342	-6.297	-2.536	0.0070	0.0072	-0.0017	-0.0003
H11	-2.590	-3.655	-4.285	-2.540	-3.681	-4.273	0.0334	-0.0051	0.0206	0.0010
H12	0.191	-5.179	-5.399	0.276	-5.219	-5.275	0.0023	0.0144	0.0345	0.0019
H13	-0.977	-3.702	1.252	-0.972	-3.743	1.233	-0.0055	-0.0482	0.0387	0.0006
H14	-2.342	-1.163	-0.460	-2.301	-1.179	-0.485	0.0407	-0.0244	0.0167	0.0008
H15	2.933	-1.482	1.823	2.951	-1.362	1.855	0.0037	0.0157	0.0012	0.0010
H16	3.070	1.669	-1.698	3.111	1.655	-1.828	0.0538	-0.0129	-0.0697	0.0057
H17	1.583	5.963	-0.455	1.630	5.900	-0.538	0.0080	-0.0007	-0.0104	0.0006
H18	0.204	5.073	4.317	0.220	5.237	4.333	0.0121	0.0194	0.0087	0.0018
H19	-2.326	5.733	2.128	-2.298	5.680	2.163	0.0129	-0.0106	0.0057	0.0006

Sum of the work: 0.0619 hartree. Energy above the relaxed shape: 0.0609 hartree

NC(=O)C(=O)CCC(=O)C(=O)O:

atom	x (bohr)	y (bohr)	z (bohr)	x0 (bohr)	y0 (bohr)	z0 (bohr)	Fx (hartree/bohr)	Fy (hartree/bohr)	Fz (hartree/bohr)	work (hartree)
N1	-5.543	0.921	0.823	-5.543	0.921	0.823	0.0000	-0.0004	-0.0001	0.0000
C2	-3.109	0.232	0.927	-3.109	0.232	0.927	-0.0001	0.0001	0.0001	0.0000
O3	-2.285	-1.889	0.569	-2.285	-1.889	0.569	-0.0001	0.0000	0.0001	0.0000
C4	-1.319	2.425	1.568	-1.319	2.425	1.568	-0.0008	0.0012	0.0000	0.0000
O5	-2.162	4.540	1.800	-2.162	4.540	1.800	0.0004	-0.0011	0.0000	0.0000
C6	1.429	1.773	1.845	1.429	1.773	1.845	0.0009	-0.0008	0.0011	0.0000
C7	2.731	1.391	-0.727	2.731	1.391	-0.727	0.0121	-0.0538	0.0411	0.0000
C8	1.948	-0.970	-2.095	1.948	-0.970	-2.095	0.0006	-0.0020	0.0019	0.0000
O9	0.926	-0.997	-4.140	0.926	-0.997	-4.140	-0.0003	0.0007	-0.0007	0.0000
C10	2.638	-3.502	-0.857	2.638	-3.502	-0.857	0.0002	0.0003	-0.0002	0.0000
O11	3.917	-3.639	1.011	3.917	-3.639	1.011	-0.0002	-0.0001	-0.0002	0.0000
O12	1.761	-5.483	-2.118	1.761	-5.483	-2.118	0.0003	-0.0005	0.0008	0.0000
H13	-5.991	2.743	1.108	-5.991	2.743	1.108	-0.0001	0.0000	0.0000	0.0000
H14	-6.868	-0.365	0.394	-6.868	-0.365	0.394	0.0003	0.0002	0.0000	0.0000
H15	2.327	3.348	2.815	2.327	3.348	2.815	-0.0003	-0.0003	-0.0003	0.0000
H16	1.635	0.059	2.966	1.635	0.059	2.966	-0.0002	0.0004	0.0000	0.0000
H17	4.756	1.241	-0.375	4.756	1.241	-0.375	0.0000	-0.0010	0.0008	0.0000
H18	2.414	2.862	-1.875	2.387	2.991	-1.974	-0.0124	0.0567	-0.0437	0.0060
H19	0.817	-4.817	-3.541	0.817	-4.817	-3.541	-0.0003	0.0002	-0.0005	0.0000

Sum of the work: 0.0060 hartree. Energy above the relaxed shape: 0.0055 hartree

OB(O)/C=C\c1ccncc1:

atom	x (bohr)	y (bohr)	z (bohr)	x0 (bohr)	y0 (bohr)	z0 (bohr)	Fx (hartree/bohr)	Fy (hartree/bohr)	Fz (hartree/bohr)	work (hartree)
O1	4.100	-4.879	3.321	4.100	-4.879	3.321	-0.0017	0.0005	0.0001	0.0000
B2	2.829	-2.866	2.341	2.829	-2.866	2.341	-0.0009	0.0028	-0.0025	0.0000
O3	4.190	-1.127	1.014	4.190	-1.127	1.014	-0.0004	0.0006	0.0000	0.0000
C4	-0.061	-2.730	2.969	-0.061	-2.730	2.969	-0.0566	0.0225	-0.0041	0.0000
C5	-2.093	-1.249	2.083	-1.868	-1.245	1.982	0.1915	-0.0112	-0.0715	0.0251
C6	-1.589	0.523	-0.154	-1.589	0.523	-0.154	-0.0244	-0.0087	0.0218	0.0000
C7	-0.397	-0.151	-2.408	-0.397	-0.151	-2.408	0.0000	-0.0035	0.0045	0.0000
C8	-0.218	1.619	-4.343	-0.218	1.619	-4.343	0.0005	0.0010	0.0014	0.0000
N9	-1.143	3.962	-4.199	-1.143	3.962	-4.199	-0.0005	-0.0003	0.0003	0.0000
C10	-2.315	4.585	-2.050	-2.315	4.585	-2.050	0.0010	0.0009	-0.0001	0.0000
C11	-2.598	2.955	-0.015	-2.598	2.955	-0.015	0.0020	0.0018	-0.0024	0.0000
H12	5.868	-4.806	2.921	5.868	-4.806	2.921	-0.0003	0.0001	-0.0002	0.0000
H13	3.193	0.235	0.353	3.193	0.235	0.353	0.0002	-0.0007	0.0003	0.0000
H14	-0.660	-3.946	4.508	-0.660	-3.946	4.508	0.0038	-0.0028	0.0022	0.0000
H15	-3.742	-1.280	2.814	-3.742	-1.280	2.814	-0.1134	-0.0030	0.0510	0.0000
H16	0.349	-2.035	-2.668	0.349	-2.035	-2.668	-0.0003	-0.0004	-0.0004	0.0000
H17	0.699	1.124	-6.102	0.699	1.124	-6.102	0.0001	-0.0003	0.0002	0.0000
H18	-3.067	6.483	-1.958	-3.067	6.483	-1.958	-0.0002	0.0005	-0.0003	0.0000
H19	-3.573	3.578	1.670	-3.573	3.578	1.670	-0.0004	0.0001	-0.0004	0.0000

Sum of the work: 0.0251 hartree. Energy above the relaxed shape: 0.0232 hartree